Geometry (computed, isolated molecules, Å, at the energy minimum)

18
C6H10N2
H 0.3474 1.7922 -2.2096
H -1.4111 -1.8114 -0.6394
C -0.8536 0.7032 0.3463
N 0.1679 -2.1301 0.7770
H -2.6520 -0.2533 0.8781
C 2.0439 1.6788 -0.9989
H -1.8625 -2.5439 0.9004
H 0.2117 2.6477 -0.6688
N -0.0333 0.5348 -0.6069
H 0.7842 -1.5530 0.2184
C -1.2136 -1.8004 0.4377
C 0.5896 1.7368 -1.1478
H -1.3701 -0.4079 2.0632
H -1.0667 1.7055 0.7385
C 3.2400 1.6350 -0.8648
H 0.3633 -3.0915 0.5344
H 4.2940 1.5927 -0.7485
C -1.5790 -0.4352 0.9908

Structure: C#CC/N=C/CCN